Bond dissociation enthalpies (calculated, gas phase, 298.15 K, ±0.6 kcal/mol)

CC(=O)c1cccc(S(=O)(=O)NCC=O)c1

bond,radicals formed,bond dissociation enthalpy (kcal/mol)
N-S,CC(=O)c1cccc([S](=O)=O)c1 + [NH]CC=O,74.7
C-C,[CH2]NS(=O)(=O)c1cccc(C(C)=O)c1 + [CH]=O,78.8
C-H,CC(=O)c1cccc(S(=O)(=O)N[CH]C=O)c1 + [H],81.3
C-N,CC(=O)c1cccc(S([NH])(=O)=O)c1 + [CH2]C=O,82.6
C-S,CC(=O)c1c[c]ccc1 + O=CCN[S](=O)=O,85.5
C-C,[CH3] + O=[C]c1cccc(S(=O)(=O)NCC=O)c1,86.5
C-H,CC(=O)c1cccc(S(=O)(=O)NC[C]=O)c1 + [H],90.6
C-H,[CH2]C(=O)c1cccc(S(=O)(=O)NCC=O)c1 + [H],96.9
C-C,C[C]=O + O=CCNS(=O)(=O)c1c[c]ccc1,98.2
N-H,CC(=O)c1cccc(S(=O)(=O)[N]CC=O)c1 + [H],104.3
C-H,CC(=O)c1[c]ccc(S(=O)(=O)NCC=O)c1 + [H],112.7
C-H,CC(=O)c1[c]c(S(=O)(=O)NCC=O)ccc1 + [H],113.1
C-H,CC(=O)c1c[c]cc(S(=O)(=O)NCC=O)c1 + [H],113.2
C-H,CC(=O)c1cc[c]c(S(=O)(=O)NCC=O)c1 + [H],114.5

CC(=O)c1cccc(S(=O)(=O)NCCO)c1

bond,radicals formed,bond dissociation enthalpy (kcal/mol)
N-S,CC(=O)c1cccc([S](=O)=O)c1 + [NH]CCO,73.9
C-C,[CH2]NS(=O)(=O)c1cccc(C(C)=O)c1 + [CH2]O,83.3
C-S,CC(=O)c1c[c]ccc1 + O=[S](=O)NCCO,84.4
C-C,[CH3] + O=[C]c1cccc(S(=O)(=O)NCCO)c1,85.6
C-N,CC(=O)c1cccc(S([NH])(=O)=O)c1 + [CH2]CO,91.1
C-H,CC(=O)c1cccc(S(=O)(=O)N[CH]CO)c1 + [H],94.7
C-O,[CH2]CNS(=O)(=O)c1cccc(C(C)=O)c1 + [OH],95.6
C-H,CC(=O)c1cccc(S(=O)(=O)NC[CH]O)c1 + [H],96.1
C-H,[CH2]C(=O)c1cccc(S(=O)(=O)NCCO)c1 + [H],96.5
C-C,C[C]=O + O=S(=O)(NCCO)c1c[c]ccc1,97.5
N-H,CC(=O)c1cccc(S(=O)(=O)[N]CCO)c1 + [H],101.4
O-H,CC(=O)c1cccc(S(=O)(=O)NCC[O])c1 + [H],105.9
C-H,CC(=O)c1[c]ccc(S(=O)(=O)NCCO)c1 + [H],112.2
C-H,CC(=O)c1c[c]cc(S(=O)(=O)NCCO)c1 + [H],112.7
C-H,CC(=O)c1[c]c(S(=O)(=O)NCCO)ccc1 + [H],112.9
C-H,CC(=O)c1cc[c]c(S(=O)(=O)NCCO)c1 + [H],113.6

CC(=O)c1cccc(S(=O)(=O)NCCl)c1

bond,radicals formed,bond dissociation enthalpy (kcal/mol)
N-S,CC(=O)c1cccc([S](=O)=O)c1 + [NH]CCl,74.5
C-Cl,[CH2]NS(=O)(=O)c1cccc(C(C)=O)c1 + [Cl],80.6
C-S,CC(=O)c1c[c]ccc1 + O=[S](=O)NCCl,85.8
C-C,[CH3] + O=[C]c1cccc(S(=O)(=O)NCCl)c1,86.4
C-N,CC(=O)c1cccc(S([NH])(=O)=O)c1 + [CH2]Cl,89.0
C-H,CC(=O)c1cccc(S(=O)(=O)N[CH]Cl)c1 + [H],96.2
C-H,[CH2]C(=O)c1cccc(S(=O)(=O)NCCl)c1 + [H],96.7
C-C,C[C]=O + O=S(=O)(NCCl)c1c[c]ccc1,98.3
N-H,CC(=O)c1cccc(S(=O)(=O)[N]CCl)c1 + [H],105.5
C-H,CC(=O)c1c[c]cc(S(=O)(=O)NCCl)c1 + [H],113.3
C-H,CC(=O)c1[c]c(S(=O)(=O)NCCl)ccc1 + [H],113.6
C-H,CC(=O)c1cc[c]c(S(=O)(=O)NCCl)c1 + [H],114.5
C-H,CC(=O)c1[c]ccc(S(=O)(=O)NCCl)c1 + [H],115.3

CC(=O)c1cccc(S(=O)(=O)NCN(C)C)c1

bond,radicals formed,bond dissociation enthalpy (kcal/mol)
N-S,CC(=O)c1cccc([S](=O)=O)c1 + CN(C)C[NH],75.7
C-N,[CH2]NS(=O)(=O)c1cccc(C(C)=O)c1 + C[N]C,78.3
C-N,C[N]CNS(=O)(=O)c1cccc(C(C)=O)c1 + [CH3],81.3
C-N,CC(=O)c1cccc(S([NH])(=O)=O)c1 + [CH2]N(C)C,84.8
C-S,CC(=O)c1c[c]ccc1 + CN(C)CN[S](=O)=O,85.3
C-C,[CH3] + CN(C)CNS(=O)(=O)c1cccc([C]=O)c1,86.1
C-H,CC(=O)c1cccc(S(=O)(=O)N[CH]N(C)C)c1 + [H],91.2
C-H,[CH2]N(C)CNS(=O)(=O)c1cccc(C(C)=O)c1 + [H],93.3
C-H,[CH2]C(=O)c1cccc(S(=O)(=O)NCN(C)C)c1 + [H],96.6
C-C,C[C]=O + CN(C)CNS(=O)(=O)c1c[c]ccc1,98.6
N-H,CC(=O)c1cccc(S(=O)(=O)[N]CN(C)C)c1 + [H],103.8
C-H,CC(=O)c1c[c]cc(S(=O)(=O)NCN(C)C)c1 + [H],113.1
C-H,CC(=O)c1[c]c(S(=O)(=O)NCN(C)C)ccc1 + [H],113.6
C-H,CC(=O)c1[c]ccc(S(=O)(=O)NCN(C)C)c1 + [H],113.6
C-H,CC(=O)c1cc[c]c(S(=O)(=O)NCN(C)C)c1 + [H],114.9

CC(=O)c1cccc(S(=O)(=O)NCN)c1

bond,radicals formed,bond dissociation enthalpy (kcal/mol)
N-S,CC(=O)c1cccc([S](=O)=O)c1 + [NH]CN,73.4
C-S,CC(=O)c1c[c]ccc1 + NCN[S](=O)=O,83.1
C-N,[CH2]NS(=O)(=O)c1cccc(C(C)=O)c1 + [NH2],83.4
C-N,CC(=O)c1cccc(S([NH])(=O)=O)c1 + [CH2]N,84.8
C-C,[CH3] + NCNS(=O)(=O)c1cccc([C]=O)c1,86.1
C-H,CC(=O)c1cccc(S(=O)(=O)N[CH]N)c1 + [H],90.6
C-H,[CH2]C(=O)c1cccc(S(=O)(=O)NCN)c1 + [H],96.5
C-C,C[C]=O + NCNS(=O)(=O)c1c[c]ccc1,97.9
N-H,CC(=O)c1cccc(S(=O)(=O)NC[NH])c1 + [H],102.2
N-H,CC(=O)c1cccc(S(=O)(=O)[N]CN)c1 + [H],102.7
C-H,CC(=O)c1c[c]cc(S(=O)(=O)NCN)c1 + [H],113.2
C-H,CC(=O)c1[c]c(S(=O)(=O)NCN)ccc1 + [H],113.3
C-H,CC(=O)c1[c]ccc(S(=O)(=O)NCN)c1 + [H],113.8
C-H,CC(=O)c1cc[c]c(S(=O)(=O)NCN)c1 + [H],114.3

CC(=O)c1cccc(S(=O)(=O)NCO)c1

bond,radicals formed,bond dissociation enthalpy (kcal/mol)
N-S,CC(=O)c1cccc([S](=O)=O)c1 + [NH]CO,75.9
C-C,[CH3] + O=[C]c1cccc(S(=O)(=O)NCO)c1,86.2
C-S,CC(=O)c1c[c]ccc1 + O=[S](=O)NCO,86.7
C-N,CC(=O)c1cccc(S([NH])(=O)=O)c1 + [CH2]O,92.1
C-H,CC(=O)c1cccc(S(=O)(=O)N[CH]O)c1 + [H],94.8
C-O,[CH2]NS(=O)(=O)c1cccc(C(C)=O)c1 + [OH],95.0
C-H,[CH2]C(=O)c1cccc(S(=O)(=O)NCO)c1 + [H],96.7
C-C,C[C]=O + O=S(=O)(NCO)c1c[c]ccc1,97.9
N-H,CC(=O)c1cccc(S(=O)(=O)[N]CO)c1 + [H],106.0
O-H,CC(=O)c1cccc(S(=O)(=O)NC[O])c1 + [H],107.6
C-H,CC(=O)c1c[c]cc(S(=O)(=O)NCO)c1 + [H],113.4
C-H,CC(=O)c1[c]c(S(=O)(=O)NCO)ccc1 + [H],113.7
C-H,CC(=O)c1cc[c]c(S(=O)(=O)NCO)c1 + [H],114.7
C-H,CC(=O)c1[c]ccc(S(=O)(=O)NCO)c1 + [H],115.3